# Calculated electron affinities of radicals (isolated molecules, 298.15 K, machine-learned potential, ±1.8 kJ/mol)

radical: anion, electron affinity (kJ/mol)
CO[CH]C=O: CO[CH-]C=O, 143
COCC[NH]: COCC[NH-], 75
COCCOC[S]: COCCOC[S-], 225
COC[NH]: COC[NH-], 120
COC[N]C(C)=O: COC[N-]C(C)=O, 273
[CH2]C(=O)NCOC: [CH2-]C(=O)NCOC, 170
[CH2]C(=O)OCOC: [CH2-]C(=O)OCOC, 194
COCOCB([O])O: COCOCB([O-])O, 294
COCO[CH]C(=O)O: COCO[CH-]C(=O)O, 153
COCOCC([O])=O: COCOCC(=O)[O-], 356